A relaxed molecule, computed positions (bohr). Atoms in the order of the SMILES, hydrogens last

atom x y z
N1 1.009 4.537 -3.502
C2 1.657 2.983 -1.513
C3 0.315 0.988 -0.685
C4 1.106 -0.414 1.521
C5 -0.029 -2.417 2.587
C6 -2.404 -3.576 1.665
F7 -1.980 -5.985 0.840
F8 -4.099 -3.779 3.599
H9 2.436 5.441 -4.360
H10 -0.282 3.853 -4.718
H11 3.352 3.548 -0.516
H12 -1.375 0.437 -1.698
H13 2.837 0.248 2.399
H14 0.780 -3.310 4.237
H15 -3.326 -2.552 0.141

SMILES: N/C=C/C=C\C(F)F